**Calculated conformers (gas phase, atoms numbered as in the SMILES, hydrogens last, machine-learned potential, ±0.4 kJ/mol)**

**CC(C)[C@H]1C[C@@H](Cc2ccccc2)CCC1=O**

conformer: shape | ΔE (kJ/mol)
- 1: C1-C2-C4-C5 72°; C5-C6-C7-C8 -62°; C6-C7-C8-C9 108° | 0.00
- 2: C1-C2-C4-C5 169°; C5-C6-C7-C8 -63°; C6-C7-C8-C9 -75° | 0.11
- 3: C1-C2-C4-C5 46°; C5-C6-C7-C8 -173°; C6-C7-C8-C9 73° | 0.80
- 4: C1-C2-C4-C5 72°; C5-C6-C7-C8 -178°; C6-C7-C8-C9 69° | 0.80
- 5: C1-C2-C4-C5 -54°; C5-C6-C7-C8 62°; C6-C7-C8-C9 -90° | 3.12

**NCO[C@]1(O)C[C@](Br)(C(F)(F)F)c2onc(Br)c2[C@@H]1N**

- 1: H21-N1-C2-O3 -59°; N1-C2-O3-C4 175°; C2-O3-C4-O5 49°; O3-C4-O5-H25 73°; C6-C7-C9-F10 -68°; hydrogen bond O5-H···N20 2.26 Å | 0.00
- 2: H21-N1-C2-O3 -60°; N1-C2-O3-C4 175°; C2-O3-C4-O5 -62°; O3-C4-O5-H25 -71°; C6-C7-C9-F10 175° | 4.46
- 3: H21-N1-C2-O3 80°; N1-C2-O3-C4 62°; C2-O3-C4-O5 -73°; O3-C4-O5-H25 47°; C6-C7-C9-F10 -64°; hydrogen bond O5-H···N1 1.95 Å | 6.13
- 4: H21-N1-C2-O3 -63°; N1-C2-O3-C4 89°; C2-O3-C4-O5 -60°; O3-C4-O5-H25 -75°; C6-C7-C9-F10 54° | 6.86

**NCO[C@]1(O)C[C@@](Br)(C(F)(F)F)c2onc(Br)c2[C@H]1N**

- 1: H21-N1-C2-O3 61°; N1-C2-O3-C4 174°; C2-O3-C4-O5 49°; O3-C4-O5-H25 141°; C6-C7-C9-F10 -54°; hydrogen bond O5-H···N20 2.02 Å | 0.00
- 2: H21-N1-C2-O3 -58°; N1-C2-O3-C4 -93°; C2-O3-C4-O5 43°; O3-C4-O5-H25 86°; C6-C7-C9-F10 -48°; hydrogen bond O5-H···N20 1.99 Å | 6.67
- 3: H21-N1-C2-O3 -70°; N1-C2-O3-C4 -90°; C2-O3-C4-O5 -60°; O3-C4-O5-H25 150°; C6-C7-C9-F10 64°; hydrogen bond O5-H···N20 2.02 Å | 7.74
- 4: H21-N1-C2-O3 -156°; N1-C2-O3-C4 -93°; C2-O3-C4-O5 43°; O3-C4-O5-H25 139°; C6-C7-C9-F10 -176°; hydrogen bond O5-H···N20 2.00 Å | 13.13
- 5: H21-N1-C2-O3 -71°; N1-C2-O3-C4 -90°; C2-O3-C4-O5 -65°; O3-C4-O5-H25 -59°; C6-C7-C9-F10 -54° | 15.66

**NCO[C@]1(O)C[C@@](Br)(C(F)(F)F)c2onc(Br)c2[C@@H]1N**

- 1: H21-N1-C2-O3 62°; N1-C2-O3-C4 171°; C2-O3-C4-O5 48°; O3-C4-O5-H25 73°; C6-C7-C9-F10 -175°; hydrogen bond O5-H···N20 2.26 Å | 0.00
- 2: H21-N1-C2-O3 65°; N1-C2-O3-C4 -93°; C2-O3-C4-O5 47°; O3-C4-O5-H25 76°; C6-C7-C9-F10 -175°; hydrogen bond O5-H···N20 2.24 Å | 0.11
- 3: H21-N1-C2-O3 -138°; N1-C2-O3-C4 -89°; C2-O3-C4-O5 42°; O3-C4-O5-H25 73°; C6-C7-C9-F10 65°; hydrogen bond O5-H···N20 2.24 Å | 9.30
- 4: H21-N1-C2-O3 -79°; N1-C2-O3-C4 174°; C2-O3-C4-O5 48°; O3-C4-O5-H25 73°; C6-C7-C9-F10 -175°; hydrogen bond O5-H···N20 2.26 Å | 13.00
- 5: H21-N1-C2-O3 70°; N1-C2-O3-C4 54°; C2-O3-C4-O5 23°; O3-C4-O5-H25 -64°; C6-C7-C9-F10 -175°; hydrogen bond O5-H···N1 2.13 Å | 17.55

**N#CC[SiH2]OCOc1ccccc1**

- 1: C2-C3-Si4-O5 174°; C3-Si4-O5-C6 80°; Si4-O5-C6-O7 -52°; O5-C6-O7-C8 -73°; C6-O7-C8-C9 8° | 0.00
- 2: C2-C3-Si4-O5 -92°; C3-Si4-O5-C6 75°; Si4-O5-C6-O7 -53°; O5-C6-O7-C8 -73°; C6-O7-C8-C9 5° | 1.62
- 3: C2-C3-Si4-O5 61°; C3-Si4-O5-C6 -173°; Si4-O5-C6-O7 33°; O5-C6-O7-C8 76°; C6-O7-C8-C9 -14° | 5.32
- 4: C2-C3-Si4-O5 -57°; C3-Si4-O5-C6 103°; Si4-O5-C6-O7 71°; O5-C6-O7-C8 73°; C6-O7-C8-C9 173° | 7.59

**N/C=C\S**

- 1: H5-N1-C2-C3 -154°; C2-C3-S4-H9 -81° | 0.00
- 2: H5-N1-C2-C3 -17°; C2-C3-S4-H9 115° | 0.82